Geometry and vibrations (computed, gas phase, Å, at the energy minimum)

**N[C@@H](O[C@@H]1CCCCNCC1)c1ccc[nH]1, C12H21N3O**

Vibrational wavenumbers, cm⁻¹: 23, 35, 56, 70, 111, 170, 191, 204, 221, 238, 265, 277, 298, 356, 370, 405, 428, 430, 487, 506, 544, 561, 635, 637, 691, 703, 724, 741, 761, 809, 812, 832, 844, 870, 878, 894, 898, 933, 964, 981, 1011, 1019, 1036, 1047, 1058, 1082, 1098, 1118, 1123, 1145, 1148, 1161, 1188, 1214, 1228, 1243, 1267, 1268, 1290, 1298, 1306, 1319, 1346, 1360, 1378, 1388, 1395, 1405, 1412, 1416, 1424, 1426, 1445, 1476, 1479, 1481, 1491, 1494, 1505, 1506, 1508, 1516, 1615, 1664, 2940, 2985, 2993, 3019, 3024, 3034, 3036, 3046, 3059, 3067, 3068, 3074, 3087, 3115, 3246, 3258, 3276, 3502, 3565, 3594, 3667
Zero-point energy: 9.008 eV
Entropy at 298.15 K (vibrations below 60 cm^-1 counted as 60): 516.1 J/(mol K)
Rotational constants (GHz): 1.055, 0.291, 0.252

37
N[C@@H](O[C@@H]1CCCCNCC1)c1ccc[nH]1 C12H21N3O
C 0.7647 -3.7537 -1.9456
H -1.3625 1.9001 -0.3731
N 0.6859 -2.9516 -0.8393
C 1.4859 3.2665 -0.3624
H 0.4681 2.9947 2.6448
H -2.4678 -3.5882 -1.3238
H -0.8405 1.0772 2.5150
H -1.9620 -1.5423 0.6065
H 2.0310 1.9399 -1.9273
C 1.2159 0.6955 -0.3752
O -0.0091 -0.9094 0.8681
H -2.1678 0.6415 0.5103
C 0.4509 3.6174 0.7018
C -1.2079 1.1536 0.4078
H -0.0925 -3.2672 2.0101
N -0.9704 -2.7737 1.9172
C -0.1759 0.1457 -0.0855
H 1.5716 4.1160 -1.0456
H -0.5657 -0.2856 -1.0166
H -0.5211 3.8145 0.2345
H 2.4520 3.1638 0.1380
H -0.7858 -4.7543 -3.1140
H 1.7310 0.8372 0.5726
C 1.2350 2.0022 -1.1840
H -1.0819 -2.1821 2.7306
C -0.6232 -2.7877 -0.4753
H 1.7109 -3.9877 -2.3984
C -0.9134 1.8351 1.7342
H 1.7480 -0.0812 -0.9288
H 0.3095 2.1058 -1.7578
H 1.4427 -2.4610 -0.3984
N 0.3371 2.5848 1.7330
H -1.7779 2.4734 1.9718
C -1.3951 -3.5052 -1.3566
H 0.7575 4.5550 1.1693
C -0.5140 -4.1206 -2.2882
C -0.9629 -1.9685 0.7304

**N[C@@H](OCCCCl)Sc1ncn[nH]1, C6H11ClN4OS**

Vibrational wavenumbers, cm⁻¹: 16, 32, 46, 66, 92, 137, 171, 220, 234, 264, 287, 321, 353, 405, 425, 508, 520, 559, 643, 688, 703, 734, 769, 805, 888, 903, 913, 969, 974, 1026, 1061, 1076, 1095, 1105, 1134, 1136, 1196, 1201, 1218, 1249, 1263, 1302, 1311, 1330, 1341, 1382, 1399, 1404, 1442, 1466, 1472, 1492, 1526, 1537, 1650, 3027, 3036, 3047, 3079, 3099, 3108, 3168, 3274, 3484, 3575, 3590
Zero-point energy: 5.142 eV
Entropy at 298.15 K (vibrations below 60 cm^-1 counted as 60): 491.5 J/(mol K)
Rotational constants (GHz): 1.563, 0.233, 0.224

24
N[C@@H](OCCCCl)Sc1ncn[nH]1 C6H11ClN4OS
C 0.4954 -0.0771 -0.2359
H -2.1955 -2.6155 1.1941
H -1.5481 -0.2587 1.4882
C 3.0108 3.6564 1.0242
O -0.4283 -1.1082 -0.0374
N 2.7046 1.9948 -0.1812
H 1.1267 -0.7361 -2.0260
H 2.0144 -1.2855 -0.7584
N 2.2380 2.8330 1.7839
C -2.8029 -2.5133 -0.8334
N 1.5350 -0.4762 -1.1350
C 2.0678 1.7940 0.9858
Cl -3.5470 -1.3827 -2.0059
C -2.6076 -1.8620 0.5196
H -3.5702 -1.5462 0.9224
H -3.4692 -3.3672 -0.7669
H 2.7365 1.3556 -0.9615
N 3.3112 3.2023 -0.1789
H 3.3514 4.6179 1.3645
H -1.8555 -2.8216 -1.2624
S 1.2026 0.3375 1.4071
C -1.6819 -0.6690 0.4856
H -0.0017 0.8133 -0.6313
H -2.0866 0.1144 -0.1610

**N[C@@H](OCCOC1CCCCC1)c1nnn[nH]1, C10H19N5O2**

Vibrational wavenumbers, cm⁻¹: 23, 35, 49, 70, 103, 127, 160, 173, 207, 223, 225, 256, 268, 339, 353, 368, 375, 423, 453, 470, 477, 508, 588, 639, 666, 700, 743, 788, 798, 810, 837, 857, 865, 890, 908, 914, 948, 998, 1004, 1012, 1054, 1070, 1082, 1085, 1091, 1099, 1102, 1124, 1129, 1144, 1152, 1164, 1185, 1224, 1237, 1265, 1278, 1280, 1292, 1298, 1332, 1347, 1352, 1364, 1373, 1386, 1389, 1390, 1401, 1406, 1421, 1433, 1440, 1477, 1481, 1486, 1493, 1495, 1500, 1512, 1522, 1597, 1666, 2968, 2999, 3020, 3025, 3029, 3031, 3033, 3035, 3047, 3074, 3080, 3082, 3083, 3088, 3091, 3129, 3500, 3527, 3620
Zero-point energy: 8.476 eV
Entropy at 298.15 K (vibrations below 60 cm^-1 counted as 60): 530.5 J/(mol K)
Rotational constants (GHz): 0.822, 0.290, 0.240

36
N[C@@H](OCCOC1CCCCC1)c1nnn[nH]1 C10H19N5O2
H 0.5202 -4.1696 -0.6679
H -0.2296 -3.3811 0.7067
H -0.2535 1.4815 0.7991
N -3.5798 1.4850 0.1607
H 1.3023 2.7357 -1.5121
H 0.4176 3.6277 -0.2551
N -2.0679 0.4010 -0.9216
C 1.9167 -3.4539 0.8225
H -2.5478 3.1605 -2.0578
H -0.0998 -0.7952 0.8812
C 2.0433 -0.9441 0.9731
C -1.9636 2.8875 -1.1756
C 2.0869 -2.2576 1.7513
H 3.0246 -2.3280 2.3029
H -2.1485 4.8141 -0.5412
N -2.8095 -0.5122 -0.2740
H -2.7121 3.6944 0.5249
N -1.9902 3.8963 -0.1537
C -2.5377 1.6142 -0.6286
O 0.7093 0.3426 -0.6350
H 2.8777 -0.8983 0.2676
H -1.1709 0.1779 -1.3418
N -3.7222 0.1454 0.3598
C 0.5942 1.5441 0.1062
H 1.3790 -1.9883 -1.4882
C 0.7485 -0.8321 0.1819
H 1.4942 1.7237 0.7010
O -0.6747 2.6500 -1.7182
H 1.9247 -4.3819 1.3953
C 0.4450 2.7110 -0.8428
H 2.7644 -3.4966 0.1323
C 0.6236 -3.3340 0.0245
C 0.5758 -2.0189 -0.7472
H 1.2828 -2.2627 2.4931
H 2.1478 -0.1043 1.6607
H -0.3707 -1.9339 -1.2841

**N[C@@H](O/N=C/c1snc(Sc2cnns2)c1C(=O)O)C(F)(F)F, C9H6F3N5O3S3**

Vibrational wavenumbers, cm⁻¹: 14, 17, 23, 30, 32, 55, 60, 75, 88, 131, 147, 152, 163, 184, 223, 240, 251, 259, 288, 302, 335, 357, 367, 387, 427, 445, 453, 457, 523, 541, 563, 578, 593, 595, 601, 610, 643, 675, 685, 711, 740, 750, 800, 803, 831, 858, 876, 880, 883, 955, 991, 1030, 1044, 1071, 1111, 1125, 1177, 1206, 1240, 1241, 1260, 1275, 1293, 1297, 1310, 1334, 1375, 1422, 1440, 1480, 1487, 1552, 1639, 1672, 1787, 3110, 3201, 3247, 3537, 3633, 3764
Zero-point energy: 4.650 eV
Entropy at 298.15 K (vibrations below 60 cm^-1 counted as 60): 660.0 J/(mol K)
Rotational constants (GHz): 0.485, 0.072, 0.065

29
N[C@@H](O/N=C/c1snc(Sc2cnns2)c1C(=O)O)C(F)(F)F C9H6F3N5O3S3
C -3.3033 -1.1745 2.4279
F -4.1768 -3.3267 2.0016
S -0.1838 1.4309 -0.3956
C 2.8053 3.2868 -4.1298
H -3.8929 -0.7230 1.6320
S 3.3677 1.0896 -2.4888
H -2.5211 -0.6199 4.2042
N -3.1130 -0.2458 3.4757
C -0.3918 -1.1282 0.6117
C 1.5507 -0.3271 -0.8727
S 3.5922 4.0962 -1.9285
C 0.3604 -0.1712 -0.1844
H -2.7218 0.6167 3.1293
C 1.9064 0.9050 -1.5170
H -0.0328 -2.1395 0.7461
F -5.2743 -2.0550 3.3436
C 3.1956 2.7792 -2.9165
C 2.3858 -1.5285 -0.9917
N -1.4857 -0.7150 1.1347
N 1.0766 1.9052 -1.3420
H 2.4911 2.7077 -4.9824
F -3.4177 -2.9453 3.9842
O 3.3943 -1.5708 -1.6510
C -4.0541 -2.3968 2.9450
N 2.8348 4.6446 -4.2086
H 2.5562 -3.3051 -0.4613
O 1.9288 -2.5886 -0.2978
N 3.2264 5.2177 -3.1199
O -2.1032 -1.7186 1.8520